Computed interaction energies (gas phase, molecules kept rigid in the shapes that they have in contact, zero with the same shapes far apart, machine-learned potential, ±0.4 kJ/mol)

F/C=C/Cl and acetylene, C#C, Cl···C:

| distance (Å) | interaction energy (kJ/mol) |
| --- | --- |
| 3.24 | -4 |
| 3.44 | -8 |
| 3.64 | -9 |
| 3.84 | -8 |
| 4.04 | -7 |
| 4.34 | -6 |
| 4.64 | -4 |
| 5.14 | -2 |
| 5.64 | -1 |
| 6.64 | -1 |
| 7.64 | 0 |
| 9.64 | 0 |

CC(=O)CCBr and ethylene, C=C, Br···C:

| distance (Å) | interaction energy (kJ/mol) |
| --- | --- |
| 3.89 | -9 |
| 4.09 | -13 |
| 4.29 | -14 |
| 4.49 | -13 |
| 4.69 | -12 |
| 4.99 | -10 |
| 5.29 | -8 |
| 5.79 | -5 |
| 6.29 | -3 |
| 7.29 | -1 |
| 8.29 | -1 |
| 10.29 | 0 |

O=C(CBr)NO and chloromethane, CCl, Br···Cl:

| distance (Å) | interaction energy (kJ/mol) |
| --- | --- |
| 3.57 | -12 |
| 3.77 | -19 |
| 3.97 | -21 |
| 4.17 | -20 |
| 4.37 | -18 |
| 4.67 | -14 |
| 4.97 | -10 |
| 5.47 | -6 |
| 5.97 | -4 |
| 6.97 | -2 |
| 7.97 | -1 |
| 9.97 | 0 |

C/C(S)=C/N and tetrahydrofuran, C1CCOC1, S···C:

| distance (Å) | interaction energy (kJ/mol) |
| --- | --- |
| 3.33 | -14 |
| 3.53 | -25 |
| 3.73 | -27 |
| 3.93 | -26 |
| 4.13 | -23 |
| 4.43 | -18 |
| 4.73 | -13 |
| 5.23 | -8 |
| 5.73 | -5 |
| 6.73 | -2 |
| 7.73 | -1 |
| 9.73 | 0 |

ClCCSCBr and dimethyl ether, COC, Br···C:

| distance (Å) | interaction energy (kJ/mol) |
| --- | --- |
| 3.48 | -9 |
| 3.68 | -18 |
| 3.88 | -20 |
| 4.08 | -19 |
| 4.28 | -16 |
| 4.58 | -13 |
| 4.88 | -10 |
| 5.38 | -6 |
| 5.88 | -4 |
| 6.88 | -1 |
| 7.88 | -1 |
| 9.88 | 0 |

NC(=O)[C@@H](O)Cl and toluene, Cc1ccccc1, Cl···C:

| distance (Å) | interaction energy (kJ/mol) |
| --- | --- |
| 3.32 | -20 |
| 3.52 | -29 |
| 3.72 | -32 |
| 3.92 | -30 |
| 4.12 | -27 |
| 4.42 | -22 |
| 4.72 | -17 |
| 5.22 | -11 |
| 5.72 | -7 |
| 6.72 | -3 |
| 7.72 | -2 |
| 9.72 | -1 |